## Conformers, calculated (isolated molecules, atoms numbered as in the SMILES, hydrogens last, ±0.004 eV)

### Cc1cc2c(cc1[C@@H](C)c1nnsn1)O[C@H](C(N)=O)CC2

| conformer | shape | relative energy (eV) |
| --- | --- | --- |
| 1 | C6-C7-C8-C9 -45°; C7-C8-C10-N11 91°; O15-C16-C17-N18 7°; C16-C17-N18-H32 177° | 0.000 |
| 2 | C6-C7-C8-C9 -52°; C7-C8-C10-N11 81°; O15-C16-C17-N18 -7°; C16-C17-N18-H32 179° | 0.003 |
| 3 | C6-C7-C8-C9 -46°; C7-C8-C10-N11 87°; O15-C16-C17-N18 -8°; C16-C17-N18-H32 5° | 0.005 |
| 4 | C6-C7-C8-C9 -34°; C7-C8-C10-N11 -71°; O15-C16-C17-N18 -6°; C16-C17-N18-H32 179° | 0.013 |
| 5 | C6-C7-C8-C9 -22°; C7-C8-C10-N11 129°; O15-C16-C17-N18 -7°; C16-C17-N18-H32 179° | 0.028 |

### C=C/C=C(/CC#N)C(=O)S(C)(=O)=O

| conformer | shape | relative energy (eV) |
| --- | --- | --- |
| 1 | C1-C2-C3-C4 -180°; C3-C4-C5-C6 -1°; C3-C4-C8-O9 6°; C4-C8-S10-C11 178° | 0.000 |
| 2 | C1-C2-C3-C4 -180°; C3-C4-C5-C6 102°; C3-C4-C8-O9 -24°; C4-C8-S10-C11 -174° | 0.106 |
| 3 | C1-C2-C3-C4 177°; C3-C4-C5-C6 119°; C3-C4-C8-O9 159°; C4-C8-S10-C11 -156° | 0.129 |
| 4 | C1-C2-C3-C4 177°; C3-C4-C5-C6 3°; C3-C4-C8-O9 -103°; C4-C8-S10-C11 172° | 0.137 |